Proton affinities (computed, gas phase, 298.15 K, from a machine-learned potential, ±0.02 eV)

C=CCSSCC=O:

ion formed      atom  proton affinity (eV)
C=CCSSCC=[OH+]  O     8.531
C=CC[SH+]SCC=O  S     8.467
C=CCS[SH+]CC=O  S     8.398

CC#CCSSCC(C)C:

ion formed         atom  proton affinity (eV)
CC#CCS[SH+]CC(C)C  S     8.648
CC#CC[SH+]SCC(C)C  S     8.560